Electron affinities of radicals, computed (gas phase, 298.15 K, from a machine-learned potential, ±2 kJ/mol)

radical	anion	electron affinity (kJ/mol)
COC(=O)[CH]NC(=O)OCC(C)=O	COC(=O)[CH-]NC(=O)OCC(C)=O	176.2
COC(=O)C[N]C(=O)OCC(C)=O	COC(=O)C[N-]C(=O)OCC(C)=O	317.0
COC(=O)CNC(=O)O[CH]C(C)=O	COC(=O)CNC(=O)O[CH-]C(C)=O	192.4
[CH2]C(=O)COC(=O)NCC(=O)OC	[CH2-]C(=O)COC(=O)NCC(=O)OC	215.1
COC(=O)[CH]NC(=O)OCC1CC1	COC(=O)[CH-]NC(=O)OCC1CC1	149.3
COC(=O)C[N]C(=O)OCC1CC1	COC(=O)C[N-]C(=O)OCC1CC1	283.4
COC(=O)[CH]NC(=O)OCC=O	COC(=O)[CH-]NC(=O)OCC=O	176.8
COC(=O)C[N]C(=O)OCC=O	COC(=O)C[N-]C(=O)OCC=O	313.0
COC(=O)CNC(=O)O[CH]C=O	COC(=O)CNC(=O)O[CH-]C=O	201.3
COC(=O)[CH]NC(=O)OCCN	COC(=O)[CH-]NC(=O)OCCN	171.5
COC(=O)C[N]C(=O)OCCN	COC(=O)C[N-]C(=O)OCCN	301.9
COC(=O)CNC(=O)OCC[NH]	COC(=O)CNC(=O)OCC[NH-]	97.3
COC(=O)[CH]NC(=O)OCCO	COC(=O)[CH-]NC(=O)OCCO	182.3
COC(=O)C[N]C(=O)OCCO	COC(=O)C[N-]C(=O)OCCO	306.8
COC(=O)CNC(=O)OCC[O]	COC(=O)CNC(=O)OCC[O-]	208.4
COC(=O)[CH]NC(=O)OCF	COC(=O)[CH-]NC(=O)OCF	173.2
COC(=O)C[N]C(=O)OCF	COC(=O)C[N-]C(=O)OCF	315.1
COC(=O)[CH]NC(=O)OCN	COC(=O)[CH-]NC(=O)OCN	156.4
COC(=O)C[N]C(=O)OCN	COC(=O)C[N-]C(=O)OCN	288.0
COC(=O)[CH]NC(=O)OCNC(C)=O	COC(=O)[CH-]NC(=O)OCNC(C)=O	182.5
COC(=O)C[N]C(=O)OCNC(C)=O	COC(=O)C[N-]C(=O)OCNC(C)=O	316.1
COC(=O)CNC(=O)OC[N]C(C)=O	COC(=O)CNC(=O)OC[N-]C(C)=O	300.4
[CH2]C(=O)NCOC(=O)NCC(=O)OC	[CH2-]C(=O)NCOC(=O)NCC(=O)OC	200.7